Deprotonation enthalpies of NS(=O)(=O)C1CCO1 (computed, gas phase, 298.15 K, ±0.02 eV):

| ion formed | atom | deprotonation enthalpy (eV) |
| --- | --- | --- |
| [NH-]S(=O)(=O)C1CCO1 | N | 14.859 |
| NS(=O)(=O)[C-]1CCO1 | C | 16.209 |